**Bond dissociation enthalpy by substituent (calculated, isolated molecules, 298.15 K, ±2 kJ/mol)**

substituent	molecule	product	bond dissociation enthalpy (kJ/mol)
ethynyl	C#CCC(=O)OCC(C)C	C#C[CH2] + CC(C)CO[C]=O	333
phenyl	CC(C)COC(=O)Cc1ccccc1	CC(C)CO[C]=O + [CH2]c1ccccc1	339
dimethylamino	CC(C)COC(=O)CN(C)C	CC(C)CO[C]=O + [CH2]N(C)C	349
methylthio	CSCC(=O)OCC(C)C	[CH2]SC + CC(C)CO[C]=O	356
chloro	CC(C)COC(=O)CCl	CC(C)CO[C]=O + [CH2]Cl	366
nitro	CC(C)COC(=O)C[N+](=O)[O-]	CC(C)CO[C]=O + [CH2][N+](=O)[O-]	371
bromo	CC(C)COC(=O)CBr	CC(C)CO[C]=O + [CH2]Br	374
dimethylphosphino	CC(C)COC(=O)CP(C)C	CC(C)CO[C]=O + [CH2]P(C)C	375
nitrooxy	CC(C)COC(=O)CO[N+](=O)[O-]	CC(C)CO[C]=O + [CH2]O[N+](=O)[O-]	379
hydroxy	CC(C)COC(=O)CO	CC(C)CO[C]=O + [CH2]O	379
carbamoyl	CC(C)COC(=O)CC(N)=O	CC(C)CO[C]=O + [CH2]C(N)=O	379
trifluoromethyl	CC(C)COC(=O)CC(F)(F)F	CC(C)CO[C]=O + [CH2]C(F)(F)F	386
methyl	CCC(=O)OCC(C)C	[CH2]C + CC(C)CO[C]=O	389
ethyl	CCCC(=O)OCC(C)C	[CH2]CC + CC(C)CO[C]=O	390
isopropyl	CC(C)COC(=O)CC(C)C	CC(C)CO[C]=O + [CH2]C(C)C	392
H	CC(=O)OCC(C)C	[CH3] + CC(C)CO[C]=O	393
methylsulfonyl	CC(C)COC(=O)CS(C)(=O)=O	CC(C)CO[C]=O + [CH2]S(C)(=O)=O	396
aminomethyl	CC(C)COC(=O)CCN	CC(C)CO[C]=O + [CH2]CN	397
phosphonooxy	CC(C)COC(=O)COP(=O)(O)O	CC(C)CO[C]=O + [CH2]OP(=O)(O)O	399
hydroxymethyl	CC(C)COC(=O)CCO	CC(C)CO[C]=O + [CH2]CO	401

substituent	molecule	product	bond dissociation enthalpy (kJ/mol)
aminomethyl	NCc1ccc([N+](=O)[O-])[nH]1	NCc1c[c]c([N+](=O)[O-])[nH]1 + [H]	507
dimethylamino	CN(C)c1ccc([N+](=O)[O-])[nH]1	CN(C)c1c[c]c([N+](=O)[O-])[nH]1 + [H]	508
isopropyl	CC(C)c1ccc([N+](=O)[O-])[nH]1	CC(C)c1c[c]c([N+](=O)[O-])[nH]1 + [H]	508
cyclopropyl	O=[N+]([O-])c1ccc(C2CC2)[nH]1	O=[N+]([O-])c1[c]cc(C2CC2)[nH]1 + [H]	508
amino	Nc1ccc([N+](=O)[O-])[nH]1	Nc1c[c]c([N+](=O)[O-])[nH]1 + [H]	508
ethyl	CCc1ccc([N+](=O)[O-])[nH]1	CCc1c[c]c([N+](=O)[O-])[nH]1 + [H]	508
hydroxymethyl	O=[N+]([O-])c1ccc(CO)[nH]1	O=[N+]([O-])c1[c]cc(CO)[nH]1 + [H]	508
hydroxy	O=[N+]([O-])c1ccc(O)[nH]1	O=[N+]([O-])c1[c]cc(O)[nH]1 + [H]	509
acetyl	CC(=O)c1ccc([N+](=O)[O-])[nH]1	CC(=O)c1c[c]c([N+](=O)[O-])[nH]1 + [H]	509
bromo	O=[N+]([O-])c1ccc(Br)[nH]1	O=[N+]([O-])c1[c]cc(Br)[nH]1 + [H]	509
vinyl	C=Cc1ccc([N+](=O)[O-])[nH]1	C=Cc1c[c]c([N+](=O)[O-])[nH]1 + [H]	509
methoxycarbonyl	COC(=O)c1ccc([N+](=O)[O-])[nH]1	COC(=O)c1c[c]c([N+](=O)[O-])[nH]1 + [H]	509
chloro	O=[N+]([O-])c1ccc(Cl)[nH]1	O=[N+]([O-])c1[c]cc(Cl)[nH]1 + [H]	509
acetoxy	CC(=O)Oc1ccc([N+](=O)[O-])[nH]1	CC(=O)Oc1c[c]c([N+](=O)[O-])[nH]1 + [H]	510
fluoro	O=[N+]([O-])c1ccc(F)[nH]1	O=[N+]([O-])c1[c]cc(F)[nH]1 + [H]	510
formyl	O=Cc1ccc([N+](=O)[O-])[nH]1	O=Cc1c[c]c([N+](=O)[O-])[nH]1 + [H]	510
carboxy	O=C(O)c1ccc([N+](=O)[O-])[nH]1	O=C(O)c1c[c]c([N+](=O)[O-])[nH]1 + [H]	510
methylsulfonyl	CS(=O)(=O)c1ccc([N+](=O)[O-])[nH]1	CS(=O)(=O)c1c[c]c([N+](=O)[O-])[nH]1 + [H]	510
trifluoromethyl	O=[N+]([O-])c1ccc(C(F)(F)F)[nH]1	O=[N+]([O-])c1[c]cc(C(F)(F)F)[nH]1 + [H]	511
cyano	N#Cc1ccc([N+](=O)[O-])[nH]1	N#Cc1c[c]c([N+](=O)[O-])[nH]1 + [H]	512

substituent	molecule	product	bond dissociation enthalpy (kJ/mol)
bromo	OC(CCl)CBr	O[CH]CBr + [CH2]Cl	344
methylsulfonyloxy	CS(=O)(=O)OCC(O)CCl	CS(=O)(=O)OC[CH]O + [CH2]Cl	346
nitrooxy	O=[N+]([O-])OCC(O)CCl	O=[N+]([O-])OC[CH]O + [CH2]Cl	347
nitro	O=[N+]([O-])CC(O)CCl	O=[N+]([O-])C[CH]O + [CH2]Cl	351
carboxy	O=C(O)CC(O)CCl	O=C(O)C[CH]O + [CH2]Cl	354
amino	NCC(O)CCl	NC[CH]O + [CH2]Cl	355
acetamido	CC(=O)NCC(O)CCl	CC(=O)NC[CH]O + [CH2]Cl	356
fluoro	OC(CF)CCl	O[CH]CF + [CH2]Cl	357
trifluoromethyl	OC(CCl)CC(F)(F)F	O[CH]CC(F)(F)F + [CH2]Cl	357
acetyl	CC(=O)CC(O)CCl	CC(=O)C[CH]O + [CH2]Cl	358
hydroxymethyl	OCCC(O)CCl	O[CH]CCO + [CH2]Cl	358
formyl	O=CCC(O)CCl	O=CC[CH]O + [CH2]Cl	358
tert-butyl	CC(C)(C)CC(O)CCl	CC(C)(C)C[CH]O + [CH2]Cl	358
methoxy	COCC(O)CCl	COC[CH]O + [CH2]Cl	359
hydroxy	OCC(O)CCl	O[CH]CO + [CH2]Cl	360
phenyl	OC(CCl)Cc1ccccc1	O[CH]Cc1ccccc1 + [CH2]Cl	363
ethynyl	C#CCC(O)CCl	C#CC[CH]O + [CH2]Cl	363
H	CC(O)CCl	C[CH]O + [CH2]Cl	363
benzyl	OC(CCl)CCc1ccccc1	O[CH]CCc1ccccc1 + [CH2]Cl	364
sulfooxy	O=S(=O)(O)OCC(O)CCl	O=S(=O)(O)OC[CH]O + [CH2]Cl	365